# Computed geometry (isolated molecules, Å, at the energy minimum)

24
C7H13NO2S
O 0.29 0.32 -3.24
H 2.31 0.06 0.80
S -0.87 1.12 -0.59
H 1.28 2.08 -0.00
H 0.03 1.14 -2.78
H 0.03 0.21 3.50
H -1.23 0.14 2.24
C 1.24 -0.03 0.59
H -2.45 -1.34 -0.92
C -1.43 -1.60 -0.62
H -1.43 -0.58 -2.93
H 1.17 -1.89 -0.50
H -1.38 -1.61 0.47
H -0.54 2.43 1.99
C 0.61 1.35 0.45
C -0.17 0.32 2.43
C -0.43 -0.60 -1.17
N -0.47 -0.70 -2.61
H 1.68 -0.49 -1.44
H 1.13 2.05 2.41
O 0.60 -0.64 1.71
H -1.19 -2.59 -1.00
C 1.00 -0.83 -0.67
C 0.24 1.69 1.89
SMILES: C[C@]1(NO)C[C@@H]2OCC[C@@H]2S1